**Calculated conformers (gas phase, atoms numbered as in the SMILES, hydrogens last, ±0.004 eV)**

**COC(=O)[C@@H]1CC[C@@H]2CCC[C@H]21**

conformer: shape | relative energy (eV)
- 1: C1-O2-C3-O4 1°; O2-C3-C5-C6 -149° | 0.000
- 2: C1-O2-C3-O4 -1°; O2-C3-C5-C6 -103° | 0.011
- 3: C1-O2-C3-O4 -179°; O2-C3-C5-C6 -151° | 0.340
- 4: C1-O2-C3-O4 179°; O2-C3-C5-C6 -80° | 0.341

**COC(=O)[C@@H]1CC[C@H]2CCC[C@@H]21**

- 1: C1-O2-C3-O4 2°; O2-C3-C5-C6 -153° | 0.000
- 2: C1-O2-C3-O4 -1°; O2-C3-C5-C6 41° | 0.067

**CCO[C@@H]1[C@@H](CNCO)[C@@H](C(N)=O)[C@@H](C#N)[C@@H](Cl)C[C@@H]1B(O)O**

- 1: C1-C2-O3-C4 178°; C2-O3-C4-C5 -86°; C4-C5-C6-N7 179°; C5-C6-N7-C8 -157°; C6-N7-C8-O9 109°; hydrogen bond O9-H···N16 2.09 Å | 0.000
- 2: C1-C2-O3-C4 69°; C2-O3-C4-C5 -166°; C4-C5-C6-N7 -160°; C5-C6-N7-C8 90°; C6-N7-C8-O9 -82°; hydrogen bond N12-H···O9 2.20 Å | 0.032
- 3: C1-C2-O3-C4 176°; C2-O3-C4-C5 -84°; C4-C5-C6-N7 -76°; C5-C6-N7-C8 166°; C6-N7-C8-O9 61° | 0.103
- 4: C1-C2-O3-C4 -176°; C2-O3-C4-C5 -144°; C4-C5-C6-N7 174°; C5-C6-N7-C8 158°; C6-N7-C8-O9 -177° | 0.301
- 5: C1-C2-O3-C4 180°; C2-O3-C4-C5 -89°; C4-C5-C6-N7 5°; C5-C6-N7-C8 162°; C6-N7-C8-O9 62° | 0.323